Conformers (calculated, isolated molecules, atoms numbered as in the SMILES, hydrogens last, from a machine-learned potential, ±0.4 kJ/mol)

C=C[C@@H](C[C@H](C=C)C(F)F)OC:

| conformer | shape | ΔE (kJ/mol) |
| --- | --- | --- |
| 1 | C1-C2-C3-C4 120°; C2-C3-C4-C5 -64°; C3-C4-C5-C6 -64°; C4-C5-C6-C7 124°; C4-C5-C8-F9 -59° | 0.0 |
| 2 | C1-C2-C3-C4 119°; C2-C3-C4-C5 175°; C3-C4-C5-C6 -174°; C4-C5-C6-C7 119°; C4-C5-C8-F9 -69° | 0.2 |
| 3 | C1-C2-C3-C4 -106°; C2-C3-C4-C5 175°; C3-C4-C5-C6 173°; C4-C5-C6-C7 111°; C4-C5-C8-F9 59° | 3.6 |
| 4 | C1-C2-C3-C4 -100°; C2-C3-C4-C5 -56°; C3-C4-C5-C6 -59°; C4-C5-C6-C7 126°; C4-C5-C8-F9 -58° | 3.7 |
| 5 | C1-C2-C3-C4 112°; C2-C3-C4-C5 71°; C3-C4-C5-C6 -75°; C4-C5-C6-C7 134°; C4-C5-C8-F9 -59° | 4.5 |

C=C[C@H](C[C@H](C=C)C(F)F)OC:

| conformer | shape | ΔE (kJ/mol) |
| --- | --- | --- |
| 1 | C1-C2-C3-C4 -120°; C2-C3-C4-C5 180°; C3-C4-C5-C6 -61°; C4-C5-C6-C7 116°; C4-C5-C8-F9 -176° | 0.0 |
| 2 | C1-C2-C3-C4 108°; C2-C3-C4-C5 175°; C3-C4-C5-C6 -66°; C4-C5-C6-C7 114°; C4-C5-C8-F9 -177° | 0.1 |
| 3 | C1-C2-C3-C4 -120°; C2-C3-C4-C5 178°; C3-C4-C5-C6 -69°; C4-C5-C6-C7 -16°; C4-C5-C8-F9 -60° | 3.0 |
| 4 | C1-C2-C3-C4 -118°; C2-C3-C4-C5 179°; C3-C4-C5-C6 -150°; C4-C5-C6-C7 119°; C4-C5-C8-F9 68° | 4.0 |
| 5 | C1-C2-C3-C4 -3°; C2-C3-C4-C5 -179°; C3-C4-C5-C6 -70°; C4-C5-C6-C7 115°; C4-C5-C8-F9 58° | 6.0 |

COc1nc([Si](C)(C)C)[nH]c1F:

| conformer | shape | ΔE (kJ/mol) |
| --- | --- | --- |
| 1 | C1-O2-C3-N4 -1°; N4-C5-Si6-C7 -180° | 0.0 |
| 2 | C1-O2-C3-N4 -180°; N4-C5-Si6-C7 -180° | 8.8 |